**Conformers of CC#CCOCOCS(C)(=O)=O, calculated (gas phase, atoms numbered as in the SMILES, hydrogens last, ±0.1 kcal/mol)**

conformer: shape, energy above the lowest (kcal/mol)
- 1: C3-C4-O5-C6 -65°; C4-O5-C6-O7 137°; O5-C6-O7-C8 -67°; C6-O7-C8-S9 -91°; O7-C8-S9-C10 -64°, 0.00
- 2: C3-C4-O5-C6 63°; C4-O5-C6-O7 68°; O5-C6-O7-C8 61°; C6-O7-C8-S9 -137°; O7-C8-S9-C10 -56°, 0.30
- 3: C3-C4-O5-C6 -55°; C4-O5-C6-O7 -64°; O5-C6-O7-C8 113°; C6-O7-C8-S9 85°; O7-C8-S9-C10 60°, 0.96
- 4: C3-C4-O5-C6 -94°; C4-O5-C6-O7 64°; O5-C6-O7-C8 63°; C6-O7-C8-S9 169°; O7-C8-S9-C10 51°, 1.43
- 5: C3-C4-O5-C6 66°; C4-O5-C6-O7 165°; O5-C6-O7-C8 -65°; C6-O7-C8-S9 -89°; O7-C8-S9-C10 -59°, 2.24